## Calculated bonds broken and formed (gas phase, 298.15 K, bond dissociation enthalpies in kcal/mol, machine-learned potential, ±0.5 kcal/mol)

CC(=O)CCC#N + Br -> CC(=O)CBr + CC#N
Broken: C-C in CC(=O)CCC#N 77.9, Br-H in Br 87.2
Formed: C-Br in CC(=O)CBr 62.5, C-H in CC#N 96.3
ΔH = 165.1 - 158.8 = 6.3 kcal/mol